**Calculated reaction energies (isolated molecules, 298.15 K, from a machine-learned potential, ±0.03 eV)**

| reaction | reaction enthalpy (eV) | ΔG (eV) |
| --- | --- | --- |
| CC(=O)NC=CC1CC1c1ccccc1 + hydrogen bromide, Br -> CC(=O)NC(Br)CC1CC1c1ccccc1 | -0.594 | -0.110 |
| CC(=O)OC=CC1CC1C(=O)O + bromine, BrBr -> CC(=O)OC(Br)C(Br)C1CC1C(=O)O | -1.090 | -0.556 |
| CC(=O)OC=CC1CC1[N+](=O)[O-] + hydrogen, [H][H] -> CC(=O)OCCC1CC1[N+](=O)[O-] | -1.286 | -0.902 |
| CC(C)(C)C=CC1CC1c1cccs1 + water, O -> CC(C)(C)CC(O)C1CC1c1cccs1 | -0.357 | 0.131 |
| CC(C)C1CC1C=CC#N + chlorine, ClCl -> CC(CCl)C1CC1C=CC#N + hydrogen chloride, Cl | -1.244 | -1.210 |
| CC(C)C=CC1CC1CF + 1,3-butadiene, C=CC=C -> CC(C)C1CC=CCC1C1CC1CF | -1.614 | -0.916 |